## Bonds broken and formed (computed, isolated molecules, 298.15 K, bond dissociation enthalpies in kJ/mol, ±2 kJ/mol)

CS(=O)C1C=CCCC1CCO + water (O) -> CS(=O)C1C=CCCC1O + ethanol (CCO)
Broken: C-C in CS(=O)C1C=CCCC1CCO 375.5, O-H in water (O) 496.4
Formed: C-O in CS(=O)C1C=CCCC1O 398.1, C-H in ethanol (CCO) 426.3
ΔH = 871.9 - 824.4 = 47.5 kJ/mol